Conformers of COc1ccc([C@@H]2CC[C@@H](CCO)C2=O)cc1 (calculated, isolated molecules, atoms numbered as in the SMILES, hydrogens last, ±0.4 kJ/mol):

conformer: shape, ΔE (kJ/mol)
1: C1-O2-C3-C4 180°; C5-C6-C7-C8 70°; C9-C10-C11-C12 -165°; C10-C11-C12-O13 -79°; C11-C12-O13-H33 49°; hydrogen bond O13-H···O15 1.86 Å, 0.0
2: C1-O2-C3-C4 180°; C5-C6-C7-C8 -6°; C9-C10-C11-C12 49°; C10-C11-C12-O13 49°; C11-C12-O13-H33 52°, 1.0
3: C1-O2-C3-C4 180°; C5-C6-C7-C8 -179°; C9-C10-C11-C12 170°; C10-C11-C12-O13 46°; C11-C12-O13-H33 -82°; hydrogen bond O13-H···O15 2.12 Å, 3.8
4: C1-O2-C3-C4 -1°; C5-C6-C7-C8 -179°; C9-C10-C11-C12 170°; C10-C11-C12-O13 45°; C11-C12-O13-H33 -82°; hydrogen bond O13-H···O15 2.11 Å, 3.9
5: C1-O2-C3-C4 -179°; C5-C6-C7-C8 -88°; C9-C10-C11-C12 -68°; C10-C11-C12-O13 -59°; C11-C12-O13-H33 -63°, 7.2